Relaxed molecules: calculated positions (Å); atoms in the order of the SMILES, hydrogens last

C=C[C@@H](OC(=O)CC(C)=O)[C@H]1CO1

atom x y z
C1 -0.288 2.566 2.019
C2 -0.058 2.556 0.710
C3 0.100 1.322 -0.124
O4 0.008 0.144 0.689
C5 1.115 -0.626 0.776
O6 2.181 -0.344 0.299
C7 0.794 -1.893 1.517
C8 -0.129 -2.813 0.717
C9 0.130 -2.918 -0.759
O10 -1.000 -3.432 1.279
C11 -0.983 1.208 -1.159
C12 -0.744 1.659 -2.528
O13 -0.722 0.267 -2.198
H14 -0.376 1.647 2.580
H15 -0.389 3.498 2.554
H16 0.025 3.486 0.160
H17 1.069 1.320 -0.623
H18 1.730 -2.419 1.698
H19 0.306 -1.674 2.463
H20 1.195 -3.050 -0.952
H21 -0.437 -3.746 -1.170
H22 -0.172 -1.990 -1.250
H23 -1.997 1.186 -0.777
H24 -1.580 1.970 -3.138
H25 0.221 2.079 -2.785

Bonds of each atom but hydrogen, with their lengths:
C1: C2 1.329, H14 1.080, H15 1.079
C2: C1 1.329, C3 1.498, H16 1.084
C3: C2 1.498, O4 1.434, C11 1.502, H17 1.090
O4: C3 1.434, C5 1.351
C5: O4 1.351, O6 1.201, C7 1.502
O6: C5 1.201
C7: C5 1.502, C8 1.529, H18 1.089, H19 1.087
C8: C7 1.529, C9 1.502, O10 1.207
C9: C8 1.502, H20 1.090, H21 1.084, H22 1.092
O10: C8 1.207
C11: C3 1.502, C12 1.461, O13 1.426, H23 1.084
C12: C11 1.461, O13 1.431, H24 1.081, H25 1.083
O13: C11 1.426, C12 1.431

Double bonds: C1=C2, C5=O6, C8=O10

C/C(CCF)=N\O

atom x y z
C1 -1.796 -0.596 -0.184
C2 -0.340 -0.249 -0.188
C3 0.177 0.754 0.796
C4 1.661 1.011 0.689
F5 2.009 1.959 1.647
N6 0.510 -0.762 -0.991
O7 -0.111 -1.683 -1.856
H8 -1.930 -1.660 0.004
H9 -2.325 -0.028 0.576
H10 -2.234 -0.389 -1.160
H11 -0.362 1.694 0.658
H12 -0.058 0.413 1.807
H13 2.242 0.112 0.882
H14 1.932 1.406 -0.287
H15 0.624 -1.980 -2.395

Bonds of each atom but hydrogen, with their lengths:
C1: C2 1.497, H8 1.089, H9 1.086, H10 1.090
C2: C1 1.497, C3 1.497, N6 1.277
C3: C2 1.497, C4 1.510, H11 1.092, H12 1.093
C4: C3 1.510, F5 1.392, H13 1.088, H14 1.087
F5: C4 1.392
N6: C2 1.277, O7 1.408
O7: N6 1.408, H15 0.959

Double bond: C2=N6